Electron affinities of radicals (calculated, gas phase, 298.15 K, from a machine-learned potential, ±0.4 kcal/mol):

radical: anion, electron affinity (kcal/mol)
CN=C[CH]C(=O)O: CN=C[CH-]C(=O)O, 56.9
CN=CCC([O])=O: CN=CCC(=O)[O-], 83.8